## Acidities, computed (isolated molecules, 298.15 K, from a machine-learned potential, ±0.5 kcal/mol)

### O=C(O)C(NC1CO1)B(O)O

ion formed,atom,deprotonation enthalpy (kcal/mol)
O=C([O-])C(NC1CO1)B(O)O,O,326.1
O=C(O)[C-](NC1CO1)B(O)O,C,339.4
O=C(O)C(NC1CO1)B([O-])O,O,340.5

### COC(=O)c1nnc[nH]1

ion formed,atom,deprotonation enthalpy (kcal/mol)
COC(=O)c1nnc[n-]1,N,331.6

### C#CC1CCCCC1C

ion formed,atom,deprotonation enthalpy (kcal/mol)
[C-]#CC1CCCCC1C,C,378.2